**Calculated conformers (gas phase, atoms numbered as in the SMILES, hydrogens last, ±0.1 kcal/mol)**

CS[C@@H](C)CO:

{"conformer": "1", "shape": "C1-S2-C3-C4 -58°; S2-C3-C5-O6 55°; C3-C5-O6-H16 -46°", "delta_e_kcal_per_mol": 0.00}
{"conformer": "2", "shape": "C1-S2-C3-C4 169°; S2-C3-C5-O6 -58°; C3-C5-O6-H16 49°", "delta_e_kcal_per_mol": 0.06}
{"conformer": "3", "shape": "C1-S2-C3-C4 138°; S2-C3-C5-O6 54°; C3-C5-O6-H16 -62°", "delta_e_kcal_per_mol": 0.87}
{"conformer": "4", "shape": "C1-S2-C3-C4 164°; S2-C3-C5-O6 173°; C3-C5-O6-H16 73°", "delta_e_kcal_per_mol": 1.90}
{"conformer": "5", "shape": "C1-S2-C3-C4 164°; S2-C3-C5-O6 176°; C3-C5-O6-H16 -72°", "delta_e_kcal_per_mol": 2.00}

CS[C@@H](CO)CCF:

{"conformer": "1", "shape": "C1-S2-C3-C4 73°; S2-C3-C4-O5 63°; C3-C4-O5-H15 -55°; S2-C3-C6-C7 -175°; C3-C6-C7-F8 -55°", "delta_e_kcal_per_mol": 0.00}
{"conformer": "2", "shape": "C1-S2-C3-C4 71°; S2-C3-C4-O5 59°; C3-C4-O5-H15 -52°; S2-C3-C6-C7 65°; C3-C6-C7-F8 173°", "delta_e_kcal_per_mol": 1.21}
{"conformer": "3", "shape": "C1-S2-C3-C4 151°; S2-C3-C4-O5 -68°; C3-C4-O5-H15 55°; S2-C3-C6-C7 -64°; C3-C6-C7-F8 -71°", "delta_e_kcal_per_mol": 1.45}
{"conformer": "4", "shape": "C1-S2-C3-C4 -72°; S2-C3-C4-O5 -55°; C3-C4-O5-H15 46°; S2-C3-C6-C7 53°; C3-C6-C7-F8 -87°", "delta_e_kcal_per_mol": 1.68}
{"conformer": "5", "shape": "C1-S2-C3-C4 -71°; S2-C3-C4-O5 -55°; C3-C4-O5-H15 47°; S2-C3-C6-C7 164°; C3-C6-C7-F8 -178°", "delta_e_kcal_per_mol": 1.82}

CS[C@@H](CO)CNC(C)=O:

{"conformer": "1", "shape": "C1-S2-C3-C4 157°; S2-C3-C4-O5 180°; C3-C4-O5-H17 -80°; S2-C3-C6-N7 -60°; C3-C6-N7-C8 -93°; hydrogen bond O5-H···O10 1.89 Å", "delta_e_kcal_per_mol": 0.00}
{"conformer": "2", "shape": "C1-S2-C3-C4 -68°; S2-C3-C4-O5 72°; C3-C4-O5-H17 80°; S2-C3-C6-N7 169°; C3-C6-N7-C8 93°; hydrogen bond O5-H···O10 1.88 Å", "delta_e_kcal_per_mol": 1.78}
{"conformer": "3", "shape": "C1-S2-C3-C4 69°; S2-C3-C4-O5 -173°; C3-C4-O5-H17 -77°; S2-C3-C6-N7 154°; C3-C6-N7-C8 96°; hydrogen bond O5-H···O10 1.87 Å", "delta_e_kcal_per_mol": 3.95}
{"conformer": "4", "shape": "C1-S2-C3-C4 152°; S2-C3-C4-O5 -66°; C3-C4-O5-H17 50°; S2-C3-C6-N7 165°; C3-C6-N7-C8 -79°", "delta_e_kcal_per_mol": 4.15}
{"conformer": "5", "shape": "C1-S2-C3-C4 -67°; S2-C3-C4-O5 -58°; C3-C4-O5-H17 49°; S2-C3-C6-N7 171°; C3-C6-N7-C8 98°", "delta_e_kcal_per_mol": 4.54}

CS[C@@H](CO)COc1ccccc1:

{"conformer": "1", "shape": "C1-S2-C3-C4 -62°; S2-C3-C4-O5 -56°; C3-C4-O5-H20 44°; S2-C3-C6-O7 172°; C3-C6-O7-C8 179°", "delta_e_kcal_per_mol": 0.00}
{"conformer": "2", "shape": "C1-S2-C3-C4 -64°; S2-C3-C4-O5 -56°; C3-C4-O5-H20 45°; S2-C3-C6-O7 -74°; C3-C6-O7-C8 179°", "delta_e_kcal_per_mol": 0.22}
{"conformer": "3", "shape": "C1-S2-C3-C4 148°; S2-C3-C4-O5 -65°; C3-C4-O5-H20 51°; S2-C3-C6-O7 66°; C3-C6-O7-C8 -179°", "delta_e_kcal_per_mol": 0.26}
{"conformer": "4", "shape": "C1-S2-C3-C4 108°; S2-C3-C4-O5 -56°; C3-C4-O5-H20 60°; S2-C3-C6-O7 -180°; C3-C6-O7-C8 180°", "delta_e_kcal_per_mol": 0.34}
{"conformer": "5", "shape": "C1-S2-C3-C4 158°; S2-C3-C4-O5 -167°; C3-C4-O5-H20 -48°; S2-C3-C6-O7 177°; C3-C6-O7-C8 -180°", "delta_e_kcal_per_mol": 0.52}

CS[C@@H](CO)Cc1ccc(Cl)cc1:

{"conformer": "1", "shape": "C1-S2-C3-C4 69°; S2-C3-C4-O5 61°; C3-C4-O5-H20 -52°; S2-C3-C6-C7 178°; C3-C6-C7-C8 95°", "delta_e_kcal_per_mol": 0.00}
{"conformer": "2", "shape": "C1-S2-C3-C4 142°; S2-C3-C4-O5 -63°; C3-C4-O5-H20 52°; S2-C3-C6-C7 62°; C3-C6-C7-C8 79°", "delta_e_kcal_per_mol": 0.24}
{"conformer": "3", "shape": "C1-S2-C3-C4 76°; S2-C3-C4-O5 60°; C3-C4-O5-H20 -54°; S2-C3-C6-C7 72°; C3-C6-C7-C8 78°", "delta_e_kcal_per_mol": 1.26}
{"conformer": "4", "shape": "C1-S2-C3-C4 -45°; S2-C3-C4-O5 -56°; C3-C4-O5-H20 35°; S2-C3-C6-C7 -59°; C3-C6-C7-C8 95°", "delta_e_kcal_per_mol": 1.75}
{"conformer": "5", "shape": "C1-S2-C3-C4 103°; S2-C3-C4-O5 -55°; C3-C4-O5-H20 61°; S2-C3-C6-C7 178°; C3-C6-C7-C8 -73°", "delta_e_kcal_per_mol": 1.97}

CSC[C@@H](CO)C(N)=O:

{"conformer": "1", "shape": "C1-S2-C3-C4 -73°; S2-C3-C4-C5 159°; C3-C4-C5-O6 58°; C4-C5-O6-H18 65°; C3-C4-C7-N8 68°; hydrogen bond O6-H···O9 2.06 Å", "delta_e_kcal_per_mol": 0.00}
{"conformer": "2", "shape": "C1-S2-C3-C4 167°; S2-C3-C4-C5 151°; C3-C4-C5-O6 59°; C4-C5-O6-H18 68°; C3-C4-C7-N8 60°; hydrogen bond O6-H···O9 2.10 Å", "delta_e_kcal_per_mol": 0.75}
{"conformer": "3", "shape": "C1-S2-C3-C4 -98°; S2-C3-C4-C5 62°; C3-C4-C5-O6 55°; C4-C5-O6-H18 55°; C3-C4-C7-N8 92°; hydrogen bond O6-H···O9 1.99 Å", "delta_e_kcal_per_mol": 1.08}
{"conformer": "4", "shape": "C1-S2-C3-C4 61°; S2-C3-C4-C5 46°; C3-C4-C5-O6 51°; C4-C5-O6-H18 -80°; C3-C4-C7-N8 -88°; hydrogen bond N8-H···O6 2.07 Å", "delta_e_kcal_per_mol": 1.40}
{"conformer": "5", "shape": "C1-S2-C3-C4 -171°; S2-C3-C4-C5 75°; C3-C4-C5-O6 56°; C4-C5-O6-H18 56°; C3-C4-C7-N8 89°; hydrogen bond O6-H···O9 1.99 Å", "delta_e_kcal_per_mol": 2.24}